Effects of one substituent, calculated (isolated molecules, 298.15 K, ±0.02 eV)

**Addition of methanol to the carbonyl group with CO**

substituent,molecule,product,reaction enthalpy (eV)
nitro,CP(C)(=O)CC(=O)C[N+](=O)[O-],COC(O)(C[N+](=O)[O-])CP(C)(C)=O,-0.724
trifluoromethyl,CP(C)(=O)CC(=O)CC(F)(F)F,COC(O)(CC(F)(F)F)CP(C)(C)=O,-0.549
methoxy,COCC(=O)CP(C)(C)=O,COCC(O)(CP(C)(C)=O)OC,-0.543
acetamido,CC(=O)NCC(=O)CP(C)(C)=O,COC(O)(CNC(C)=O)CP(C)(C)=O,-0.525
aminomethyl,CP(C)(=O)CC(=O)CCN,COC(O)(CCN)CP(C)(C)=O,-0.421
hydroxymethyl,CP(C)(=O)CC(=O)CCO,COC(O)(CCO)CP(C)(C)=O,-0.419
benzyl,CP(C)(=O)CC(=O)CCc1ccccc1,COC(O)(CCc1ccccc1)CP(C)(C)=O,-0.407
H,CC(=O)CP(C)(C)=O,COC(C)(O)CP(C)(C)=O,-0.358

**Bond dissociation enthalpy**

substituent,molecule,product,bond dissociation enthalpy (eV)
isopropyl,CC(C)c1cc(Cl)n[nH]1,CC(C)c1[c]c(Cl)n[nH]1 + [H],5.276
methyl,Cc1cc(Cl)n[nH]1,Cc1[c]c(Cl)n[nH]1 + [H],5.285
acetyl,CC(=O)c1cc(Cl)n[nH]1,CC(=O)c1[c]c(Cl)n[nH]1 + [H],5.286
hydroxymethyl,OCc1cc(Cl)n[nH]1,OCc1[c]c(Cl)n[nH]1 + [H],5.288
methylthio,CSc1cc(Cl)n[nH]1,CSc1[c]c(Cl)n[nH]1 + [H],5.290
H,Clc1cc[nH]n1,Clc1[c]c[nH]n1 + [H],5.296
methoxy,COc1cc(Cl)n[nH]1,COc1[c]c(Cl)n[nH]1 + [H],5.302
formyl,O=Cc1cc(Cl)n[nH]1,O=Cc1[c]c(Cl)n[nH]1 + [H],5.303
difluoromethyl,FC(F)c1cc(Cl)n[nH]1,FC(F)c1[c]c(Cl)n[nH]1 + [H],5.306
hydroxy,Oc1cc(Cl)n[nH]1,Oc1[c]c(Cl)n[nH]1 + [H],5.307
ethynyl,C#Cc1cc(Cl)n[nH]1,C#Cc1[c]c(Cl)n[nH]1 + [H],5.320
acetoxy,CC(=O)Oc1cc(Cl)n[nH]1,CC(=O)Oc1[c]c(Cl)n[nH]1 + [H],5.329

substituent,molecule,product,bond dissociation enthalpy (eV)
H,CC(=O)Nc1cccc(N)c1,CC(=O)[N]c1cccc(N)c1 + [H],4.169
hydroxymethyl,Nc1cccc(NC(=O)CCO)c1,Nc1cccc([N]C(=O)CCO)c1 + [H],4.180
ethyl,CCCC(=O)Nc1cccc(N)c1,CCCC(=O)[N]c1cccc(N)c1 + [H],4.182
nitro,Nc1cccc(NC(=O)C[N+](=O)[O-])c1,Nc1cccc([N]C(=O)C[N+](=O)[O-])c1 + [H],4.218
bromo,Nc1cccc(NC(=O)CBr)c1,Nc1cccc([N]C(=O)CBr)c1 + [H],4.228
benzyl,Nc1cccc(NC(=O)CCc2ccccc2)c1,Nc1cccc([N]C(=O)CCc2ccccc2)c1 + [H],4.234
carboxy,Nc1cccc(NC(=O)CC(=O)O)c1,Nc1cccc([N]C(=O)CC(=O)O)c1 + [H],4.245
amino,NCC(=O)Nc1cccc(N)c1,NCC(=O)[N]c1cccc(N)c1 + [H],4.256
methoxycarbonyl,COC(=O)CC(=O)Nc1cccc(N)c1,COC(=O)CC(=O)[N]c1cccc(N)c1 + [H],4.300
methylsulfonyl,CS(=O)(=O)CC(=O)Nc1cccc(N)c1,CS(=O)(=O)CC(=O)[N]c1cccc(N)c1 + [H],4.327
fluoro,Nc1cccc(NC(=O)CF)c1,Nc1cccc([N]C(=O)CF)c1 + [H],4.339
dimethylamino,CN(C)CC(=O)Nc1cccc(N)c1,CN(C)CC(=O)[N]c1cccc(N)c1 + [H],4.371